**Deprotonation enthalpies of N#CCNCS, computed (isolated molecules, 298.15 K, machine-learned potential, ±1.8 kJ/mol)**

ion formed	atom	deprotonation enthalpy (kJ/mol)
N#CCNC[S-]	S	1422.6
N#C[CH-]NCS	C	1532.2